## Calculated effects of one substituent (isolated molecules, 298.15 K, from a machine-learned potential, ±0.5 kcal/mol)

### Bond dissociation enthalpy

| substituent | molecule | product | bond dissociation enthalpy (kcal/mol) |
| --- | --- | --- | --- |
| 4-fluorophenyl | Nc1ccc(CC=C=Cc2ccc(F)cc2)cc1 | Nc1ccc(C[C]=C=Cc2ccc(F)cc2)cc1 + [H] | 82.4 |
| amino | NC=C=CCc1ccc(N)cc1 | NC=C=[C]Cc1ccc(N)cc1 + [H] | 84.0 |
| acetyl | CC(=O)C=C=CCc1ccc(N)cc1 | CC(=O)C=C=[C]Cc1ccc(N)cc1 + [H] | 86.6 |
| H | C=C=CCc1ccc(N)cc1 | C=C=[C]Cc1ccc(N)cc1 + [H] | 88.7 |
| isopropyl | CC(C)C=C=CCc1ccc(N)cc1 | CC(C)C=C=[C]Cc1ccc(N)cc1 + [H] | 89.9 |
| methylsulfonyl | CS(=O)(=O)C=C=CCc1ccc(N)cc1 | CS(=O)(=O)C=C=[C]Cc1ccc(N)cc1 + [H] | 90.1 |

| substituent | molecule | product | bond dissociation enthalpy (kcal/mol) |
| --- | --- | --- | --- |
| 2-furyl | O=C(CCCO)C(=O)Cc1ccco1 | O=C([CH]c1ccco1)C(=O)CCCO + [H] | 78.9 |
| propynyl | CC#CCC(=O)C(=O)CCCO | CC#C[CH]C(=O)C(=O)CCCO + [H] | 81.4 |
| phenyl | O=C(CCCO)C(=O)Cc1ccccc1 | O=C([CH]c1ccccc1)C(=O)CCCO + [H] | 83.2 |
| methyl | CCC(=O)C(=O)CCCO | C[CH]C(=O)C(=O)CCCO + [H] | 90.3 |
| formyl | O=CCC(=O)C(=O)CCCO | O=C[CH]C(=O)C(=O)CCCO + [H] | 92.9 |
| carbamoyl | NC(=O)CC(=O)C(=O)CCCO | NC(=O)[CH]C(=O)C(=O)CCCO + [H] | 94.0 |
| H | CC(=O)C(=O)CCCO | [CH2]C(=O)C(=O)CCCO + [H] | 95.8 |

### Deprotonation enthalpy

| substituent | molecule | product | deprotonation enthalpy (kcal/mol) |
| --- | --- | --- | --- |
| formyl | NC(C=O)C(=O)NCF | N[C-](C=O)C(=O)NCF | 333.9 |
| ethynyl | C#CC(N)C(=O)NCF | C#C[C-](N)C(=O)NCF | 350.2 |
| vinyl | C=CC(N)C(=O)NCF | C=C[C-](N)C(=O)NCF | 350.5 |
| hydroxymethyl | NC(CO)C(=O)NCF | N[C-](CO)C(=O)NCF | 362.0 |
| acetoxy | CC(=O)OC(N)C(=O)NCF | CC(=O)O[C-](N)C(=O)NCF | 362.1 |
| aminomethyl | NCC(N)C(=O)NCF | NC[C-](N)C(=O)NCF | 367.4 |
| dimethylamino | CN(C)C(N)C(=O)NCF | CN(C)[C-](N)C(=O)NCF | 368.1 |
| isopropyl | CC(C)C(N)C(=O)NCF | CC(C)[C-](N)C(=O)NCF | 368.6 |